## Enthalpies of homolysis, calculated (gas phase, 298.15 K, machine-learned potential, ±2 kJ/mol)

### OC1CCC(c2ccccc2)C1

| bond | radicals formed | enthalpy of homolysis (kJ/mol) |
| --- | --- | --- |
| C-O | hydroxyl radical ([OH]) + [CH]1CCC(c2ccccc2)C1 | 391.4 |
| C-C | OC1C[CH]CC1 + phenyl radical ([c]1ccccc1) | 418.3 |
| O-H | [O]C1CCC(c2ccccc2)C1 + hydrogen atom ([H]) | 438.8 |
| C-H | O[C]1CCC(c2ccccc2)C1 + hydrogen atom ([H]) | 395.2 |
| C-H | OC1[CH]CC(c2ccccc2)C1 + hydrogen atom ([H]) | 408.7 |
| C-H | OC1C[CH]C(c2ccccc2)C1 + hydrogen atom ([H]) | 406.3 |
| C-H | OC1CC[C](c2ccccc2)C1 + hydrogen atom ([H]) | 350.9 |
| C-H | OC1CCC(c2[c]cccc2)C1 + hydrogen atom ([H]) | 470.4 |
| C-H | OC1CCC(c2c[c]ccc2)C1 + hydrogen atom ([H]) | 470.2 |
| C-H | OC1CCC(c2cc[c]cc2)C1 + hydrogen atom ([H]) | 472.0 |
| C-H | OC1[CH]C(c2ccccc2)CC1 + hydrogen atom ([H]) | 407.6 |

### OCC1CCC(C2CC2)C1

| bond | radicals formed | enthalpy of homolysis (kJ/mol) |
| --- | --- | --- |
| C-O | hydroxyl radical ([OH]) + [CH2]C1CCC(C2CC2)C1 | 394.4 |
| C-C | [CH2]O + [CH]1CCC(C2CC2)C1 | 348.8 |
| C-C | OCC1C[CH]CC1 + [CH]1CC1 | 398.4 |
| O-H | [O]CC1CCC(C2CC2)C1 + hydrogen atom ([H]) | 436.1 |
| C-H | O[CH]C1CCC(C2CC2)C1 + hydrogen atom ([H]) | 397.7 |
| C-H | OC[C]1CCC(C2CC2)C1 + hydrogen atom ([H]) | 398.8 |
| C-H | OCC1[CH]CC(C2CC2)C1 + hydrogen atom ([H]) | 404.2 |
| C-H | OCC1C[CH]C(C2CC2)C1 + hydrogen atom ([H]) | 405.3 |
| C-H | OCC1CC[C](C2CC2)C1 + hydrogen atom ([H]) | 389.5 |
| C-H | OCC1CCC([C]2CC2)C1 + hydrogen atom ([H]) | 444.9 |
| C-H | OCC1CCC(C2[CH]C2)C1 + hydrogen atom ([H]) | 454.7 |
| C-H | OCC1[CH]C(C2CC2)CC1 + hydrogen atom ([H]) | 403.0 |